**Computed dissociation curves (gas phase, molecules kept rigid in the shapes that they have in contact, zero with the same shapes far apart, machine-learned potential, ±0.1 kcal/mol)**

C#CCC(Cl)Cl and dimethylamine (CNC), H···N

distance (Å): energy (kcal/mol)
1.76: -2.4
1.96: -5.4
2.16: -6.1
2.36: -5.8
2.56: -5.0
2.86: -3.8
3.16: -2.8
3.66: -1.6
4.16: -0.9
5.16: -0.4
6.16: -0.2
8.16: -0.1

CCN1CC1 and acetonitrile (CC#N), N···C

2.94: -2.3
3.14: -4.7
3.34: -5.2
3.54: -4.9
3.74: -4.3
4.04: -3.4
4.34: -2.5
4.84: -1.6
5.34: -1.0
6.34: -0.4
7.34: -0.2
9.34: -0.1